Tautomers (computed, gas phase, 298.15 K, machine-learned potential, ±0.014 eV)

tautomer A: tautomer B | ΔH (A to B) (eV) | ΔG (A to B) (eV) | B at equilibrium (%)
- OCC(O)=C(O)F: O=CC(O)C(O)F | -0.611 | -0.590 | >99
- OC=C(O)C(O)F: O=CC(O)C(O)F | -0.293 | -0.272 | >99
- O=C(F)C(O)CO: O=CC(O)C(O)F | 0.376 | 0.393 | <1
- O=C(CO)C(O)F: O=CC(O)C(O)F | -0.019 | 0.011 | 40
- O=C(CO)C(O)O: O=CC(O)C(O)O | 0.042 | 0.074 | 5
- OCC(O)=C(O)O: O=CC(O)C(O)O | -0.383 | -0.331 | >99
- OC=C(O)C(O)O: O=CC(O)C(O)O | -0.259 | -0.248 | >99
- O=C(O)C(O)CO: O=CC(O)C(O)O | 0.716 | 0.711 | <1
- OCC(O)=C(O)OC(F)(F)F: O=CC(O)C(O)OC(F)(F)F | -0.522 | -0.516 | >99
- OC=C(O)C(O)OC(F)(F)F: O=CC(O)C(O)OC(F)(F)F | -0.283 | -0.273 | >99
- O=C(OC(F)(F)F)C(O)CO: O=CC(O)C(O)OC(F)(F)F | 0.325 | 0.336 | <1
- O=C(CO)C(O)OC(F)(F)F: O=CC(O)C(O)OC(F)(F)F | -0.006 | 0.022 | 30
- OCC(O)C(O)=S: O=CC(O)C(O)S | 0.195 | 0.185 | <1
- O=C(CO)C(O)S: O=CC(O)C(O)S | 0.094 | 0.116 | 1
- O=C(S)C(O)CO: O=CC(O)C(O)S | 0.357 | 0.359 | <1
- OC=C(O)C(O)S: O=CC(O)C(O)S | -0.370 | -0.374 | >99